Distorted molecules, calculated positions (Å) and forces (kcal/mol/Å, ±0.2). Atoms in the order of the SMILES, hydrogens last

**O=C1NC(=O)[C@@H](c2ccncc2)[C@H]1Cl**

Energy above the relaxed shape: 220.9 kcal/mol

atom	x (Å)	y (Å)	z (Å)	Fx (kcal/mol/Å)	Fy (kcal/mol/Å)	Fz (kcal/mol/Å)
O1	1.741	3.357	-1.915	-61.4	-141.5	69.5
C2	1.330	2.112	-1.467	167.3	232.6	-148.5
N3	1.965	1.068	-2.009	-0.9	-19.5	3.6
C4	1.445	-0.060	-1.578	-77.4	-103.7	48.5
O5	1.790	-1.213	-1.676	16.2	23.9	-9.6
C6	-0.085	0.305	-0.776	128.4	98.0	-224.7
C7	-0.250	-0.575	0.169	-220.0	-119.9	193.6
C8	0.320	-1.339	1.234	51.0	161.4	-230.9
C9	-0.502	-2.055	1.907	132.5	-94.7	170.3
N10	-1.641	-2.021	2.381	-169.8	-28.4	-17.7
C11	-2.548	-1.514	1.474	148.3	79.1	-39.2
C12	-1.976	-0.636	0.510	6.2	-3.8	-61.6
C13	0.351	1.756	-0.633	-224.0	30.3	164.8
Cl14	0.617	2.023	1.251	21.4	-1.6	-28.1
H15	2.894	0.986	-2.287	40.3	20.5	-24.6
H16	-0.653	0.153	-1.792	4.0	10.8	50.8
H17	1.333	-1.028	1.044	30.6	-44.7	42.6
H18	0.161	-2.502	2.668	-2.3	-19.8	2.9
H19	-3.514	-1.412	1.626	-103.3	-3.9	27.0
H20	-2.755	-0.021	-0.227	52.8	-37.0	41.4
H21	-0.624	2.498	-0.537	59.9	-38.0	-29.9

**O=C1OC[C@@H](O)[C@@H]1[SiH3]**

Energy above the relaxed shape: 11.4 kcal/mol

atom	x (Å)	y (Å)	z (Å)	Fx (kcal/mol/Å)	Fy (kcal/mol/Å)	Fz (kcal/mol/Å)
O1	2.075	-0.699	1.396	109.2	-21.6	47.8
C2	1.032	-0.629	0.932	-117.1	48.2	-49.4
O3	0.035	-1.517	1.091	-19.7	-18.7	0.1
C4	-1.178	-1.126	0.369	67.3	6.7	-56.2
C5	-1.032	0.411	0.164	20.6	-38.4	75.8
O6	-1.584	1.061	1.308	15.1	-0.6	29.5
C7	0.489	0.568	0.124	-1.1	-28.2	-13.5
Si8	1.203	0.448	-1.611	-14.9	27.1	-8.8
H9	-1.152	-1.645	-0.633	-1.2	9.3	22.1
H10	-1.991	-1.469	0.914	-34.3	-4.9	24.8
H11	-1.605	0.726	-0.636	-19.4	19.2	-39.4
H12	-1.090	0.788	2.137	-18.5	9.0	-38.7
H13	0.857	1.466	0.583	-0.1	12.5	3.5
H14	0.581	1.623	-2.341	7.3	-13.9	2.8
H15	0.820	-0.812	-2.244	-2.8	-5.6	-2.0
H16	2.646	0.586	-1.611	9.5	-0.1	1.6

**C=CS[C@@H](C#CC)C=C**

Energy above the relaxed shape: 76.9 kcal/mol

atom	x (Å)	y (Å)	z (Å)	Fx (kcal/mol/Å)	Fy (kcal/mol/Å)	Fz (kcal/mol/Å)
C1	-1.263	2.849	1.280	1.1	-0.5	-0.1
C2	-0.579	1.884	0.663	0.2	0.2	0.3
S3	1.167	1.800	0.643	0.9	18.9	6.2
C4	1.397	0.313	-0.408	124.1	247.5	-140.2
C5	0.925	-0.680	0.111	-250.1	-509.7	272.4
C6	0.324	-1.843	0.728	112.1	223.0	-119.1
C7	-0.261	-3.017	1.367	1.4	-0.4	0.3
C8	0.902	0.580	-1.802	1.5	12.1	-15.9
C9	-0.047	-0.119	-2.420	1.2	0.4	1.4
H10	-0.771	3.653	1.810	0.0	0.0	0.1
H11	-2.342	2.842	1.263	-0.3	0.0	-0.2
H12	-1.084	1.085	0.137	-0.3	-1.1	-0.2
H13	2.486	0.220	-0.431	8.7	9.9	-4.9
H14	0.503	-3.769	1.559	0.7	-0.5	0.2
H15	-1.025	-3.463	0.733	-0.9	-0.1	-0.9
H16	-0.719	-2.748	2.317	-0.1	0.7	0.4
H17	1.367	1.430	-2.287	-0.5	-0.2	-0.5
H18	-0.519	-0.965	-1.943	0.0	-0.8	0.5
H19	-0.360	0.144	-3.420	0.2	0.4	0.3